## Table of single atoms of Cl, Na and O, Na2Cl8O11, calculated

Start (Å):
O -2.27 -2.91 0.05
Na -0.22 -2.87 -0.03
Na 1.99 -3.04 -0.01
O 4.09 -3.03 0.03
Cl 4.34 -1.32 -0.05
O 4.46 0.75 -0.04
O 4.48 3.00 0.02
O 2.35 3.00 0.06
Cl 0.21 2.93 0.07
Cl -1.86 3.00 -0.07
Cl -3.98 2.84 -0.02
O -4.45 1.42 0.07
Cl -4.36 -0.83 -0.01
Cl -4.48 -2.86 -2.14
O -4.38 -2.93 -4.40
Cl -4.46 2.81 -2.31
O -4.29 2.87 -4.39
O 4.46 -2.99 -2.10
O 4.37 -2.97 -4.30
Cl 4.52 2.98 -2.20
O 4.49 2.94 -4.35

Relaxed: NaCl4O2, NaClO4, O2 (oxygen) and 3 ClO
Energy released: 586 kcal/mol, ±2%

Heated to 2200 K, 1.5 ps at each temperature: Na2Cl2O3, 2 ClO, 3 O2, Cl2 and 2 Cl